**Calculated enthalpies of isomers (gas phase, 298.15 K)**

C4H10N2O2S (±0.018 eV):

| isomer | relative enthalpy (eV) |
| --- | --- |
| CONC(=S)NCCO | 2.171 |
| CS(=O)(=O)C/N=C/CN | 1.324 |
| CS(=O)(=O)[C@@H]1CNCN1 | 1.097 |
| NS(=O)(=O)[C@@H]1CCCN1 | 0.528 |
| COCNC(=O)[C@@H](N)S | 0.435 |
| N[C@@H](CO)C(=O)NCS | 0.000 |

C9H15N (±0.009 eV):

| isomer | relative enthalpy (eV) |
| --- | --- |
| C=C(C)C/N=C\C1CCC1 | 0.153 |
| C=C(C)C/N=C/C1CCC1 | 0.000 |

C7H14N2O2 (±0.02 eV):

| isomer | relative enthalpy (eV) |
| --- | --- |
| CC(C)[C@@H]1CN[C@@H]([N+](=O)[O-])C1 | 3.087 |
| CN(C)N1CC[C@@H](C(=O)O)C1 | 1.640 |
| CO/C(CC(C)=O)=N/CCN | 1.308 |
| NC(=O)C1CCN(CO)CC1 | 0.300 |
| NC(=O)N1CCC(CO)CC1 | 0.000 |

C5H4BN5O3 (±0.01 eV):

| isomer | relative enthalpy (eV) |
| --- | --- |
| N#CO/N=C/OB(O)c1cnncn1 | 0.069 |
| N#CO/N=C\OB(O)c1cnncn1 | 0.000 |

C13H22F3NO2Si (±0.013 eV):

| isomer | relative enthalpy (eV) |
| --- | --- |
| C[Si](C)(C)[C@@H]1CO[C@@]23NCOC[C@H]2C[C@@H]3[C@@H]1C(F)(F)F | 2.454 |
| C[Si](C)(C)[C@@H]1CO[C@]23NCOC[C@@H]2C[C@H]3[C@H]1C(F)(F)F | 2.323 |
| C[Si](C)(C)[C@@H]1CO[C@]23NCOC[C@H]2C[C@@H]3[C@@H]1C(F)(F)F | 0.352 |
| C[Si](C)(C)[C@@H]1CO[C@@]23NCOC[C@@H]2C[C@H]3[C@H]1C(F)(F)F | 0.000 |

C7H12F3NO3 (±0.01 eV):

| isomer | relative enthalpy (eV) |
| --- | --- |
| ON[C@@H]1CCC[C@@H](OC(F)(F)F)CO1 | 0.025 |
| ON[C@@H]1CCC[C@H](OC(F)(F)F)CO1 | 0.000 |

C10H15N5O3S (±0.013 eV):

| isomer | relative enthalpy (eV) |
| --- | --- |
| NC(=O)[C@@H]1CS[C@@H](OC(=O)c2cn[nH]n2)C[C@H](N)C1 | 0.133 |
| NC(=O)[C@@H]1CS[C@@H](OC(=O)c2cn[nH]n2)C[C@@H](N)C1 | 0.115 |
| NC(=O)[C@@H]1CS[C@H](OC(=O)c2cn[nH]n2)C[C@@H](N)C1 | 0.039 |
| NC(=O)[C@@H]1CS[C@H](OC(=O)c2cn[nH]n2)C[C@H](N)C1 | 0.000 |

C16H28N2OSi2 (±0.013 eV):

| isomer | relative enthalpy (eV) |
| --- | --- |
| C[Si](C)(C)/C(=N\c1ccccc1)[C@@H]1CCON1[Si](C)(C)C | 0.024 |
| C[Si](C)(C)/C(=N/c1ccccc1)[C@@H]1CCON1[Si](C)(C)C | 0.000 |